**Electron affinities of radicals (computed, isolated molecules, 298.15 K, ±0.5 kcal/mol)**

radical: anion | electron affinity (kcal/mol)
- C[N]C12CCNCCC1CC2: C[N-]C12CCNCCC1CC2 | 23.6
- CNC12CC[N]CCC1CC2: CNC12CC[N-]CCC1CC2 | 25.1
- COCOC(=O)[C](N)C1CC1: COCOC(=O)[C-](N)C1CC1 | 29.6
- C#CC[N]CN(C)C: C#CC[N-]CN(C)C | 29.6
- COCOC(=O)C([NH])C1CC1: COCOC(=O)C([NH-])C1CC1 | 31.9
- NC(=O)[CH]Cc1cccc(O)c1: NC(=O)[CH-]Cc1cccc(O)c1 | 41.0
- N#C[CH]C=Cc1cccc(Br)c1: N#C[CH-]C=Cc1cccc(Br)c1 | 51.7
- NC(=O)CCc1cccc([O])c1: NC(=O)CCc1cccc([O-])c1 | 59.8
- [C]#CCNCN(C)C: [C-]#CCNCN(C)C | 69.7
- [NH]C(=O)CCc1cccc(O)c1: [NH-]C(=O)CCc1cccc(O)c1 | 71.4
- CC1(S([NH])(=O)=O)CCCOC1: CC1(S([NH-])(=O)=O)CCCOC1 | 77.8